**Conformers (calculated, gas phase, atoms numbered as in the SMILES, hydrogens last, ±0.1 kcal/mol)**

O=[N+]([O-])/C=C\C=C\C(F)(F)F

| conformer | shape | energy above the lowest (kcal/mol) |
| --- | --- | --- |
| 1 | O1-N2-C4-C5 9°; C4-C5-C6-C7 180°; C6-C7-C8-F9 1° | 0.00 |
| 2 | O1-N2-C4-C5 -141°; C4-C5-C6-C7 48°; C6-C7-C8-F9 121° | 5.28 |

CC(=O)[C@H]1CCN(C(=O)O)C1

| conformer | shape | energy above the lowest (kcal/mol) |
| --- | --- | --- |
| 1 | C1-C2-C4-C5 -173°; C6-N7-C8-O9 177°; N7-C8-O10-H20 180° | 0.00 |
| 2 | C1-C2-C4-C5 -176°; C6-N7-C8-O9 -180°; N7-C8-O10-H20 179° | 0.34 |
| 3 | C1-C2-C4-C5 57°; C6-N7-C8-O9 -2°; N7-C8-O10-H20 180° | 0.48 |
| 4 | C1-C2-C4-C5 -173°; C6-N7-C8-O9 3°; N7-C8-O10-H20 -180° | 0.52 |
| 5 | C1-C2-C4-C5 -176°; C6-N7-C8-O9 -2°; N7-C8-O10-H20 180° | 0.57 |